# Heats of reaction (calculated, isolated molecules, 298.15 K, from a machine-learned potential, ±2 kJ/mol)

reaction	type	heat of reaction (kJ/mol)
FC1CSCSC1OC(F)(F)F + hydrogen peroxide (OO) -> O=S1CSCC(F)C1OC(F)(F)F + water (O)	oxidation of the sulfur atom with hydrogen peroxide	-205
FC1CSCSC1OC(F)(F)F + chlorine (ClCl) -> FC1CSC(Cl)SC1OC(F)(F)F + hydrogen chloride (Cl)	chlorination of a saturated carbon	-112
FC1CSCSC1OC(F)(F)F + chlorine (ClCl) -> FC1C(Cl)SCSC1OC(F)(F)F + hydrogen chloride (Cl)	chlorination of a saturated carbon	-114
FC1CSCSC1OC(F)(F)F + hydrogen peroxide (OO) -> O=S1CSC(OC(F)(F)F)C(F)C1 + water (O)	oxidation of the sulfur atom with hydrogen peroxide	-221
FC1NCCC2CCC21 + hydrogen ([H][H]) -> FC1CCCCCCN1	opening of the four-membered ring with hydrogen	-124
FC1NCCC2CCC21 + chlorine (ClCl) -> FC1(Cl)NCCC2CCC21 + hydrogen chloride (Cl)	chlorination of a saturated carbon	-148
FC1NCCC2CCC21 + chlorine (ClCl) -> FC1NCCC2CCC21Cl + hydrogen chloride (Cl)	chlorination of a saturated carbon	-135
FC1NCCC2CCC21 + hydrogen ([H][H]) -> CCC1CCCNC1F	opening of the four-membered ring with hydrogen	-142
FC1OCCS1 + chlorine (ClCl) -> FC1(Cl)OCCS1 + hydrogen chloride (Cl)	chlorination of a saturated carbon	-112
FC1OCCS1 + hydrogen peroxide (OO) -> O=S1CCOC1F + water (O)	oxidation of the sulfur atom with hydrogen peroxide	-198
FC1OCCS1 + chlorine (ClCl) -> FC1OCC(Cl)S1 + hydrogen chloride (Cl)	chlorination of a saturated carbon	-115
FC1SC2CCCC12 + chlorine (ClCl) -> FC1(Cl)SC2CCCC21 + hydrogen chloride (Cl)	chlorination of a saturated carbon	-128
FC1SC2CCCC12 + chlorine (ClCl) -> FC1SC2C(Cl)CCC12 + hydrogen chloride (Cl)	chlorination of a saturated carbon	-132
FC1SC2CCCC12 + hydrogen peroxide (OO) -> O=S1C(F)C2CCCC21 + water (O)	oxidation of the sulfur atom with hydrogen peroxide	-206
FC=Cc1ccsc1 + 1,3-butadiene (C=CC=C) -> FC1CC=CCC1c1ccsc1	Diels-Alder reaction with 1,3-butadiene	-167
FC=Cc1ccsc1 + methane (C) -> C=CF + Cc1ccsc1	exchange of groups with methane	26
FC=Cc1ccsc1 + hydrogen ([H][H]) -> FCCc1ccsc1	hydrogenation of the C=C bond	-111
FC=Cc1ccsc1 + hydrogen bromide (Br) -> FCC(Br)c1ccsc1	addition of hydrogen bromide to the C=C bond	-55
FC=Cc1ccsc1 + nitric acid (O[N+](=O)[O-]) -> O=[N+]([O-])c1sccc1C=CF + water (O)	nitration of the aromatic ring with nitric acid	-107
FC=Cc1ccsc1 + chlorine (ClCl) -> FC=Cc1cscc1Cl + hydrogen chloride (Cl)	chlorination of the aromatic ring	-117
FC=Cc1ccsc1 + hydrogen chloride (Cl) -> FC(Cl)Cc1ccsc1	addition of hydrogen chloride to the C=C bond	-58
FC=Cc1ccsc1 + water (O) -> OC(F)Cc1ccsc1	addition of water to the C=C bond	-73
FCC1(S)CCC1 + hydrogen ([H][H]) -> CCCC(S)CF	opening of the four-membered ring with hydrogen	-134
FCC1(S)CCC1 + hydrogen ([H][H]) -> CCC(C)(S)CF	opening of the four-membered ring with hydrogen	-144
FCC1(S)CCC1 + chlorine (ClCl) -> FC(Cl)C1(S)CCC1 + hydrogen chloride (Cl)	chlorination of a saturated carbon	-130
FCC1(S)CCC1 + chlorine (ClCl) -> FCC1(S)CCC1Cl + hydrogen chloride (Cl)	chlorination of a saturated carbon	-133
FCC1(S)CCC1 + methane (C) -> CC1(S)CCC1 + fluoromethane (CF)	exchange of groups with methane	27
FCCSC1CC1 + chlorine (ClCl) -> FCCSC1CC1Cl + hydrogen chloride (Cl)	chlorination of a saturated carbon	-116
FCCSC1CC1 + methane (C) -> CCSC1CC1 + fluoromethane (CF)	exchange of groups with methane	24
FCCSC1CC1 + hydrogen ([H][H]) -> CC(C)SCCF	opening of the three-membered ring with hydrogen	-156
FCCSC1CC1 + methane (C) -> CCF + methylthiocyclopropane (CSC1CC1)	exchange of groups with methane	11
FCCSC1CC1 + hydrogen ([H][H]) -> CCCSCCF	opening of the three-membered ring with hydrogen	-148
FCCSC1CC1 + chlorine (ClCl) -> FC(Cl)CSC1CC1 + hydrogen chloride (Cl)	chlorination of a saturated carbon	-132
FCCSC1CC1 + hydrogen peroxide (OO) -> O=S(CCF)C1CC1 + water (O)	oxidation of the sulfur atom with hydrogen peroxide	-217
FCCn1ncc(Cl)n1 + chlorine (ClCl) -> FCC(Cl)n1ncc(Cl)n1 + hydrogen chloride (Cl)	chlorination of a saturated carbon	-113
FCCn1ncc(Cl)n1 + chlorine (ClCl) -> FCCn1nc(Cl)c(Cl)n1 + hydrogen chloride (Cl)	chlorination of the aromatic ring	-105
FCCn1ncc(Cl)n1 + methane (C) -> CCF + Cn1ncc(Cl)n1	exchange of groups with methane	9
FCCn1ncc(Cl)n1 + nitric acid (O[N+](=O)[O-]) -> O=[N+]([O-])c1nn(CCF)nc1Cl + water (O)	nitration of the aromatic ring with nitric acid	-86
FCCn1ncc(Cl)n1 + chlorine (ClCl) -> FC(Cl)Cn1ncc(Cl)n1 + hydrogen chloride (Cl)	chlorination of a saturated carbon	-125
FCCn1ncc(Cl)n1 + methane (C) -> CCn1ncc(Cl)n1 + fluoromethane (CF)	exchange of groups with methane	15